Enthalpies of isomers (computed, gas phase, 298.15 K)

C6H10BrN (±0.18 kcal/mol)

isomer: enthalpy above the lowest of these (kcal/mol)
BrC/C=N\CC1CC1: 4.4
BrC/C=N/CC1CC1: 0.0

C7H11FO2 (±0.2 kcal/mol)

O=C1CC[C@H](CO)C[C@@H]1F: 0.5
O=C1CC[C@H](CO)C[C@H]1F: 0.0

C8H19NO3SSi (±0.2 kcal/mol)

C[Si](C)(C)[C@H]1C[C@H](S(N)(=O)=O)CCO1: 2.1
C[Si](C)(C)[C@H]1C[C@@H](S(N)(=O)=O)CCO1: 0.0

C7H9ClO2 (±0.5 kcal/mol)

C=C[C@H](C=O)OC/C=C\Cl: 33.8
C=C(/C=C/OC(C)=O)CCl: 0.0
C=CCCC(=O)C(=O)CCl: 8.3
COCc1ccc(CCl)o1: 11.5

C8H12BrN2PS (±0.2 kcal/mol)

CS[C@H](C)[P@](CBr)c1ccncn1: 0.7
CS[C@H](C)[P@@](CBr)c1ccncn1: 0.0

C13H21NO (±0.2 kcal/mol)

C=C[C@]1(NC(C)=O)CCC[C@@H]2CCC[C@@H]21: 0.6
C=C[C@]1(NC(C)=O)CCC[C@H]2CCC[C@@H]21: 0.8
C=C[C@]1(NC(C)=O)CCC[C@@H]2CCC[C@H]21: 0.0
C=C[C@]1(NC(C)=O)CCC[C@H]2CCC[C@H]21: 0.8